# Conformers of CC(C)C/C(=N/O)c1ccc(C(F)(F)F)cc1, calculated (isolated molecules, atoms numbered as in the SMILES, hydrogens last, ±0.1 kcal/mol)

{"conformer": "1", "shape": "C1-C2-C4-C5 61°; C2-C4-C5-N6 -119°; C5-N6-O7-H27 177°; C4-C5-C8-C9 -126°; C10-C11-C12-F13 -23°", "delta_e_kcal_per_mol": 0.00}
{"conformer": "2", "shape": "C1-C2-C4-C5 59°; C2-C4-C5-N6 -121°; C5-N6-O7-H27 177°; C4-C5-C8-C9 -128°; C10-C11-C12-F13 50°", "delta_e_kcal_per_mol": 0.00}
{"conformer": "3", "shape": "C1-C2-C4-C5 61°; C2-C4-C5-N6 -117°; C5-N6-O7-H27 177°; C4-C5-C8-C9 -127°; C10-C11-C12-F13 -2°", "delta_e_kcal_per_mol": 0.03}
{"conformer": "4", "shape": "C1-C2-C4-C5 173°; C2-C4-C5-N6 -96°; C5-N6-O7-H27 176°; C4-C5-C8-C9 -130°; C10-C11-C12-F13 -138°", "delta_e_kcal_per_mol": 1.43}
{"conformer": "5", "shape": "C1-C2-C4-C5 -55°; C2-C4-C5-N6 107°; C5-N6-O7-H27 -176°; C4-C5-C8-C9 -50°; C10-C11-C12-F13 148°", "delta_e_kcal_per_mol": 1.49}